# Enthalpies of homolysis, calculated (gas phase, 298.15 K, ±0.6 kcal/mol)

## C[Si](C)(C)c1cc(=O)c2ccccc2o1

bond: radicals formed, enthalpy of homolysis (kcal/mol)
- C-Si: [CH3] (methyl radical) + C[Si](C)c1cc(=O)c2ccccc2o1, 92.1
- C-H: [CH2][Si](C)(C)c1cc(=O)c2ccccc2o1 + [H] (hydrogen atom), 101.5
- C-Si: C[Si](C)C + O=c1c[c]oc2ccccc12, 104.4
- C-H: C[Si](C)(C)c1cc(=O)c2cc[c]cc2o1 + [H] (hydrogen atom), 112.9
- C-H: C[Si](C)(C)c1cc(=O)c2c[c]ccc2o1 + [H] (hydrogen atom), 113.4
- C-H: C[Si](C)(C)c1[c]c(=O)c2ccccc2o1 + [H] (hydrogen atom), 114.9
- C-H: C[Si](C)(C)c1cc(=O)c2ccc[c]c2o1 + [H] (hydrogen atom), 115.0
- C-H: C[Si](C)(C)c1cc(=O)c2[c]cccc2o1 + [H] (hydrogen atom), 115.2

## N#Cc1cc(=O)c2ccccc2o1

- C-H: N#Cc1cc(=O)c2cc[c]cc2o1 + [H] (hydrogen atom), 113.4
- C-H: N#Cc1cc(=O)c2c[c]ccc2o1 + [H] (hydrogen atom), 113.8
- C-H: N#Cc1cc(=O)c2[c]cccc2o1 + [H] (hydrogen atom), 115.6
- C-H: N#Cc1cc(=O)c2ccc[c]c2o1 + [H] (hydrogen atom), 115.7
- C-H: N#Cc1[c]c(=O)c2ccccc2o1 + [H] (hydrogen atom), 117.9
- C-C: [C]#N + O=c1c[c]oc2ccccc12, 127.4

## NC(=O)c1cc(=O)c2ccccc2o1

- C-C: N[C]=O + O=c1c[c]oc2ccccc12, 100.5
- C-N: [NH2] (amino radical) + O=[C]c1cc(=O)c2ccccc2o1, 102.7
- C-H: NC(=O)c1cc(=O)c2cc[c]cc2o1 + [H] (hydrogen atom), 113.2
- C-H: NC(=O)c1cc(=O)c2c[c]ccc2o1 + [H] (hydrogen atom), 113.7
- N-H: [NH]C(=O)c1cc(=O)c2ccccc2o1 + [H] (hydrogen atom), 114.6
- C-H: NC(=O)c1cc(=O)c2ccc[c]c2o1 + [H] (hydrogen atom), 115.0
- C-H: NC(=O)c1cc(=O)c2[c]cccc2o1 + [H] (hydrogen atom), 115.6
- C-H: NC(=O)c1[c]c(=O)c2ccccc2o1 + [H] (hydrogen atom), 118.1

## NCc1cc(=O)c2ccccc2o1

- C-N: [NH2] (amino radical) + [CH2]c1cc(=O)c2ccccc2o1, 73.8
- C-H: N[CH]c1cc(=O)c2ccccc2o1 + [H] (hydrogen atom), 77.4
- C-C: [CH2]N + O=c1c[c]oc2ccccc12, 98.6
- N-H: [NH]Cc1cc(=O)c2ccccc2o1 + [H] (hydrogen atom), 100.9
- C-H: NCc1cc(=O)c2cc[c]cc2o1 + [H] (hydrogen atom), 113.1
- C-H: NCc1cc(=O)c2c[c]ccc2o1 + [H] (hydrogen atom), 113.6
- C-H: NCc1cc(=O)c2ccc[c]c2o1 + [H] (hydrogen atom), 115.1
- C-H: NCc1cc(=O)c2[c]cccc2o1 + [H] (hydrogen atom), 115.4
- C-H: NCc1[c]c(=O)c2ccccc2o1 + [H] (hydrogen atom), 116.2